# Tautomers (computed, gas phase, 298.15 K, ±1.4 to 4 kJ/mol)

tautomer A	tautomer B	ΔH (A to B) (kJ/mol)	ΔG (A to B) (kJ/mol)	B at equilibrium (%)
Cn1nnnc1NS(=O)(=O)c1snc2c1CCC1CC(CN)C1N2	Cn1[nH]nnc1=NS(=O)(=O)C1=C2CCC3CC(CN)C3N=C2NS1	198	196	<1
Cn1nnnc1NS(=O)(=O)c1snc2c1CCC1CC(CN)C1N2	Cn1nnnc1NS(=O)(=O)C1=C2CCC3CC(CN)C3N=C2NS1	96	96	<1
Cn1nnnc1NS(=O)(=O)c1snc2c1CCC1CC(CN)C1N2	Cn1nn[nH]c1=NS(=O)(=O)C1=C2CCC3CC(CN)C3N=C2NS1	81	77	<1
Cn1nnnc1NS(=O)(=O)c1snc2c1CCC1CC(CN)C1N2	Cn1[nH]nnc1=NS(=O)(=O)c1snc2c1CCC1CC(CN)C1N2	115	112	<1
CC(C)CNC(=O)C(N)C(C)C	CC(C)CNC(O)C(=N)C(C)C	94	94	<1
CC(C)CNC(=O)C(N)C(C)C	CC(C)CNC(O)=C(N)C(C)C	110	110	<1
CC(C)CNC(=O)C(N)C(C)C	CC(C)CN=C(O)C(N)C(C)C	56	56	<1
CC#CC(O)C(=O)CCOC	CC#CC(=O)C(O)CCOC	-8	-7	94
CC#CC(O)C(=O)CCOC	CC#CC(O)=C(O)CCOC	9	11	1
CC#CC(O)C(=O)CCOC	CC#CC(O)C(O)=CCOC	45	44	<1
C=CC(N)C(=O)NCOC(F)(F)F	C=CC(N)=C(O)NCOC(F)(F)F	62	63	<1
C=CC(N)C(=O)NCOC(F)(F)F	C=CC(=N)C(O)NCOC(F)(F)F	80	78	<1
C=CC(N)C(=O)NCOC(F)(F)F	C=CC(N)C(O)=NCOC(F)(F)F	55	55	<1
FC(F)(F)OCC=S	FC(F)(F)OC=CS	-16	-15	>99
O=C1OC(C(F)(F)F)CC1F	OC1=C(F)CC(C(F)(F)F)O1	113	111	<1
CC(C)(C)c1ccc(O)cn1	CC(C)(C)C1=NCC(=O)C=C1	69	66	<1
COC1CC(Cl)OC1=O	COC1=C(O)OC(Cl)C1	107	104	<1
CC(=O)C(NC(=O)c1ccccc1)C(C)C	CC(O)=C(N=C(O)c1ccccc1)C(C)C	86	85	<1
CC(=O)C(NC(=O)c1ccccc1)C(C)C	CC(=O)C(N=C(O)c1ccccc1)C(C)C	52	54	<1
CC(=O)C(NC(=O)c1ccccc1)C(C)C	C=C(O)C(NC(=O)c1ccccc1)C(C)C	56	55	<1
CC(=O)C(NC(=O)c1ccccc1)C(C)C	CC(O)=C(NC(=O)c1ccccc1)C(C)C	40	41	<1
O=C(O)C1COCC1CO	OCC1COCC1=C(O)O	85	85	<1
CC(=O)c1cc(N)n[nH]1	C=C(O)c1cc(N)[nH]n1	55	57	<1
CC(=O)c1cc(N)n[nH]1	C=C(O)c1cc(=N)[nH][nH]1	147	151	<1
CC(=O)c1cc(N)n[nH]1	C=C(O)C1C=C(N)N=N1	173	174	<1
CC(=O)c1cc(N)n[nH]1	CC(O)=C1C=C(N)N=N1	91	93	<1
NC(=O)CC=CF	N=C(O)CC=CF	46	47	<1
NC(=O)CC=CF	NC(O)=CC=CF	75	75	<1